A distorted molecule: calculated positions (Å) and forces (eV/Å, ±0.009); atoms in the order of the SMILES, hydrogens last

CC(=O)CCC(=O)/N=C\C(N)=O

Energy above the relaxed shape: 1.713 eV

C1: at (0.956, 2.472, -1.695); force (-0.387, 3.988, -3.240)
C2: at (0.407, 1.715, -0.599); force (-1.256, 0.294, -1.049)
O3: at (-0.797, 1.471, -0.605); force (1.077, -0.363, 1.027)
C4: at (1.431, 1.348, 0.396); force (-3.096, -1.271, 4.249)
C5: at (0.840, 0.117, 1.207); force (1.155, -0.658, 1.004)
C6: at (0.680, -1.196, 0.339); force (-0.727, 2.738, 5.659)
O7: at (0.963, -1.223, -0.780); force (1.232, -0.639, -5.020)
N8: at (0.237, -2.262, 1.105); force (3.407, 0.747, -0.721)
C9: at (-0.896, -2.723, 1.085); force (-2.906, -1.146, 1.040)
C10: at (-2.189, -2.014, 0.553); force (3.958, -2.911, -0.560)
N11: at (-2.034, -1.455, -0.650); force (-6.309, 2.484, 0.425)
O12: at (-3.137, -2.303, 1.194); force (-2.970, 0.754, 1.046)
H13: at (1.558, 3.368, -1.382); force (-0.245, -0.995, 0.192)
H14: at (0.127, 2.997, -2.339); force (1.286, -1.376, 1.155)
H15: at (1.600, 1.932, -2.389); force (-0.051, -0.352, 0.260)
H16: at (2.317, 0.997, 0.009); force (2.025, -0.116, -1.278)
H17: at (1.587, 2.200, 1.149); force (-0.091, -1.093, -1.271)
H18: at (1.530, -0.152, 2.101); force (-1.228, 0.460, -1.389)
H19: at (-0.171, 0.328, 1.595); force (0.483, 0.082, -0.019)
H20: at (-1.030, -3.631, 1.727); force (-0.587, 0.766, -0.729)
H21: at (-2.805, -0.736, -0.908); force (1.842, -1.884, 0.440)
H22: at (-1.209, -1.289, -1.070); force (3.389, 0.494, -1.218)